## Conformers (computed, gas phase, atoms numbered as in the SMILES, hydrogens last, from a machine-learned potential, ±0.4 kJ/mol)

### C(/CCOc1ccno1)=N\c1cccc2occc12

conformer,shape,ΔE (kJ/mol)
1,N10-C1-C2-C3 1°; C1-C2-C3-O4 179°; C2-C3-O4-C5 -178°; C3-O4-C5-C6 0°; C1-N10-C11-C12 46°,0.0
2,N10-C1-C2-C3 -87°; C1-C2-C3-O4 -57°; C2-C3-O4-C5 174°; C3-O4-C5-C6 3°; C1-N10-C11-C12 137°,3.3
3,N10-C1-C2-C3 0°; C1-C2-C3-O4 179°; C2-C3-O4-C5 -178°; C3-O4-C5-C6 178°; C1-N10-C11-C12 -46°,3.4
4,N10-C1-C2-C3 -13°; C1-C2-C3-O4 -71°; C2-C3-O4-C5 168°; C3-O4-C5-C6 -172°; C1-N10-C11-C12 -47°,5.2
5,N10-C1-C2-C3 -57°; C1-C2-C3-O4 -66°; C2-C3-O4-C5 108°; C3-O4-C5-C6 2°; C1-N10-C11-C12 136°,5.3

### CC(C)(C)CCCCC(C)(C)C

conformer,shape,ΔE (kJ/mol)
1,C1-C2-C5-C6 61°; C2-C5-C6-C7 -180°; C5-C6-C7-C8 -180°; C6-C7-C8-C9 -180°; C7-C8-C9-C10 -61°,0.0
2,C1-C2-C5-C6 -179°; C2-C5-C6-C7 -174°; C5-C6-C7-C8 -65°; C6-C7-C8-C9 -175°; C7-C8-C9-C10 62°,2.9
3,C1-C2-C5-C6 176°; C2-C5-C6-C7 176°; C5-C6-C7-C8 -75°; C6-C7-C8-C9 175°; C7-C8-C9-C10 -66°,3.6
4,C1-C2-C5-C6 -55°; C2-C5-C6-C7 96°; C5-C6-C7-C8 180°; C6-C7-C8-C9 180°; C7-C8-C9-C10 60°,7.9
5,C1-C2-C5-C6 61°; C2-C5-C6-C7 -176°; C5-C6-C7-C8 -58°; C6-C7-C8-C9 -65°; C7-C8-C9-C10 -44°,10.6

### OCCC[C@@H](O)[C@@H](O)OC(F)(F)F

conformer,shape,ΔE (kJ/mol)
1,H14-O1-C2-C3 -178°; O1-C2-C3-C4 63°; C2-C3-C4-C5 -175°; C3-C4-C5-O6 65°; C4-C5-O6-H22 51°; hydrogen bond O8-H···O6 2.20 Å,0.0
2,H14-O1-C2-C3 66°; O1-C2-C3-C4 179°; C2-C3-C4-C5 -173°; C3-C4-C5-O6 177°; C4-C5-O6-H22 53°; hydrogen bond O8-H···O6 2.16 Å,2.5
3,H14-O1-C2-C3 78°; O1-C2-C3-C4 -53°; C2-C3-C4-C5 -54°; C3-C4-C5-O6 78°; C4-C5-O6-H22 177°; hydrogen bond O1-H···O6 2.08 Å,2.8
4,H14-O1-C2-C3 178°; O1-C2-C3-C4 -63°; C2-C3-C4-C5 177°; C3-C4-C5-O6 62°; C4-C5-O6-H22 177°,6.3
5,H14-O1-C2-C3 -60°; O1-C2-C3-C4 177°; C2-C3-C4-C5 63°; C3-C4-C5-O6 59°; C4-C5-O6-H22 55°; hydrogen bond O8-H···O6 2.22 Å,6.3

### CC(=O)C[C@@H]1CC[C@@H](c2ccc(C#N)cc2)C1

conformer,shape,ΔE (kJ/mol)
1,C1-C2-C4-C5 -169°; C2-C4-C5-C6 -174°; C7-C8-C9-C10 73°,0.0
2,C1-C2-C4-C5 -173°; C2-C4-C5-C6 -174°; C7-C8-C9-C10 -99°,0.1
3,C1-C2-C4-C5 172°; C2-C4-C5-C6 -69°; C7-C8-C9-C10 67°,1.1
4,C1-C2-C4-C5 170°; C2-C4-C5-C6 -68°; C7-C8-C9-C10 64°,1.6
5,C1-C2-C4-C5 -179°; C2-C4-C5-C6 -174°; C7-C8-C9-C10 165°,4.1

### CC(=O)C[C@@H]1CC[C@H](c2ccc(C#N)cc2)C1

conformer,shape,ΔE (kJ/mol)
1,C1-C2-C4-C5 -179°; C2-C4-C5-C6 58°; C7-C8-C9-C10 123°,0.0
2,C1-C2-C4-C5 -169°; C2-C4-C5-C6 -175°; C7-C8-C9-C10 -52°,0.4
3,C1-C2-C4-C5 174°; C2-C4-C5-C6 -66°; C7-C8-C9-C10 119°,0.7
4,C1-C2-C4-C5 173°; C2-C4-C5-C6 -69°; C7-C8-C9-C10 -51°,0.9
5,C1-C2-C4-C5 -168°; C2-C4-C5-C6 -178°; C7-C8-C9-C10 122°,2.3

### CC(=O)c1cccc(/C=C/C=O)c1

conformer,shape,ΔE (kJ/mol)
1,C1-C2-C4-C5 -1°; C7-C8-C9-C10 1°; C9-C10-C11-O12 -180°,0.0
2,C1-C2-C4-C5 180°; C7-C8-C9-C10 -178°; C9-C10-C11-O12 180°,0.5
3,C1-C2-C4-C5 179°; C7-C8-C9-C10 -1°; C9-C10-C11-O12 180°,1.1
4,C1-C2-C4-C5 3°; C7-C8-C9-C10 -179°; C9-C10-C11-O12 180°,1.2
5,C1-C2-C4-C5 -3°; C7-C8-C9-C10 179°; C9-C10-C11-O12 0°,7.9